# Geometry (calculated, gas phase, Å, at the energy minimum)

44
C16H28
H 0.715 2.806 4.023
C -0.420 -2.041 -2.996
H 0.327 1.957 -1.806
H -1.990 -0.654 -2.541
H 0.446 3.603 1.690
H 1.414 0.876 -3.461
C -1.000 -1.045 -0.665
H 0.998 -0.258 -0.651
C 1.202 1.822 0.748
H 0.289 -0.960 3.266
C 1.169 2.810 1.906
H 1.260 -0.769 1.826
H 1.353 -1.430 -4.045
C 0.229 -0.856 2.180
H -1.199 1.199 -2.129
H -0.963 -3.141 -0.175
C 0.765 2.102 3.192
H 1.492 2.333 -0.172
H 2.143 3.290 2.018
C -0.406 -2.124 1.614
H -1.333 2.188 2.788
H 0.620 -2.398 -0.257
H -0.895 0.914 3.915
H -0.176 0.527 -4.088
C -0.141 0.986 -1.967
C -0.582 1.419 2.998
H -0.883 -2.189 -3.975
H -0.894 1.848 0.311
C -0.578 0.408 1.846
H -1.617 0.093 1.720
H 1.524 1.358 3.450
H 1.488 -1.309 -2.315
H 1.982 1.078 0.943
H -1.440 -2.173 1.971
C 0.483 0.353 -3.234
H -2.252 -2.254 -1.905
C -1.485 -1.489 -2.052
C 0.804 -1.138 -3.148
H -0.096 -3.028 -2.659
H -1.905 -0.723 -0.140
C -0.131 1.091 0.541
H 0.103 -2.998 2.027
C -0.016 0.156 -0.684
C -0.406 -2.239 0.093

Structure: C1CC[C@H]2CCC[C@H]3CCCC[C@H]3[C@@H]2CC1

44
C16H28
C -2.795 0.764 0.215
H 0.885 -3.729 2.159
C -0.708 1.457 -1.144
C 2.007 -2.237 1.104
C -1.143 -2.603 0.744
C -1.942 1.893 -0.349
H 2.779 -2.298 1.875
C 1.189 -0.961 1.299
H 0.981 4.444 -1.696
H 1.857 -4.358 0.847
H -0.441 -4.570 0.250
H -1.103 -2.570 1.838
C 1.774 1.251 -0.779
H 0.214 3.835 -0.248
H 2.379 3.082 0.187
H -2.801 -0.937 1.495
C 2.019 2.761 -0.793
H -2.579 2.506 -0.992
H -1.025 3.205 -2.376
H 1.828 0.849 -1.795
H -2.124 -3.014 0.498
H 0.299 1.428 0.754
H 0.774 -1.096 -0.791
H -1.519 -1.214 -0.817
H -3.584 1.203 0.830
H -1.615 2.543 0.469
C 0.738 3.528 -1.156
H -3.299 0.255 -0.613
C 1.201 -3.532 1.130
H 1.880 -0.141 1.500
H 0.211 -3.326 -0.788
H -1.006 0.667 -1.841
C 0.320 -0.606 0.079
H -1.504 0.177 1.853
C -2.054 -0.291 1.029
H 0.374 2.267 -2.848
C -0.180 2.637 -1.982
H 2.810 2.993 -1.508
C -0.048 -3.551 0.250
C 0.397 0.905 -0.207
C -1.109 -1.168 0.197
H 2.565 0.753 -0.216
H 2.533 -2.157 0.147
H 0.565 -1.047 2.194

Structure: C1CC[C@H]2CCC[C@H]3CCCC[C@@H]3[C@H]2CC1

44
C16H28
H 0.448 -0.338 -2.179
H -0.740 -2.945 3.483
C -0.145 -2.526 1.469
C 0.426 0.678 -1.763
H 2.245 -1.004 1.580
C 2.441 -0.099 -0.354
H 2.475 1.117 -2.113
C 2.066 -0.027 1.129
H -2.448 2.404 -2.104
H 0.110 2.660 -2.531
C -0.646 -2.068 2.839
C -2.041 0.425 -1.369
H 1.071 0.911 3.499
C -0.694 0.740 -0.712
H -1.496 -1.868 -0.051
H -1.651 -1.643 2.753
C 1.831 0.987 -1.239
H 0.646 1.536 1.251
H -3.325 1.140 -2.953
H 3.529 -0.050 -0.427
C 0.333 0.328 2.939
H 0.175 -1.838 -0.539
H -2.025 -0.593 -1.769
H -0.006 -0.984 4.578
H 1.830 1.951 -0.720
H -1.238 0.361 -4.014
H 0.885 1.571 -3.668
H 2.751 0.662 1.632
H -0.634 0.808 3.117
C 0.290 -1.078 3.531
C -1.258 1.352 -3.551
H 0.936 -2.665 1.531
H -1.404 0.100 1.153
H -2.828 0.455 -0.611
C -0.495 -0.096 0.570
C -0.493 -1.606 0.293
H 1.294 -1.511 3.542
C 0.648 0.457 1.442
H 2.161 -1.072 -0.764
H -0.743 1.786 -0.378
H -0.557 -3.512 1.247
H -1.457 2.070 -4.348
C 0.096 1.633 -2.915
C -2.362 1.389 -2.504

Structure: C1CC[C@H]2CCC[C@@H]3CCCC[C@H]3[C@H]2CC1

40
C14H24S2
H 1.051 2.313 2.725
C 1.399 -0.274 3.550
H -3.064 -2.530 -2.188
C -0.478 -0.528 -0.110
H -1.949 -0.533 -2.675
C -2.312 -2.580 -0.184
H -0.676 0.727 1.648
C 1.833 1.777 2.174
C -0.621 1.446 -1.769
C 0.132 0.229 1.104
H 1.829 -1.041 4.193
C -0.917 -0.880 -2.582
H -1.577 1.640 -1.271
H 1.369 2.230 -1.834
H 0.124 3.452 -1.685
H -0.041 -1.529 -0.093
H -2.221 -4.007 -1.751
H -0.805 1.573 -2.839
H -1.531 -3.073 0.399
C 0.422 2.461 -1.336
C -0.934 -2.399 -2.370
H -3.272 -2.926 0.199
H -0.290 2.798 0.661
C 0.650 2.533 0.164
H 1.337 3.360 0.360
H 0.598 0.220 4.103
H -0.434 -0.656 -3.536
C -0.218 -0.006 -1.527
C -2.188 -2.917 -1.662
H 2.595 2.519 1.926
S -2.246 -0.818 0.225
H 0.864 -0.093 -1.687
C 1.220 1.283 0.852
H 3.245 0.197 2.578
H -0.035 -2.731 -1.844
S 0.711 -1.156 2.142
H 2.876 1.225 3.961
H -0.897 -2.878 -3.349
H 2.014 0.844 0.238
C 2.441 0.727 3.091

Structure: C1CC[C@H]2CCC[C@H]3CCCS[C@@H]3[C@H]2SC1